Distorted molecules, calculated positions (Å), displacements from the relaxed shape (Å), forces (eV/Å, ±0.009) and work on the way back, half of force times distance (eV). Atoms in the order of the SMILES, hydrogens last

## N#CC[C@](O)(C#N)COc1ccccc1

| atom | x (Å) | y (Å) | z (Å) | dx (Å) | dy (Å) | dz (Å) | Fx (eV/Å) | Fy (eV/Å) | Fz (eV/Å) | work (eV) |
| --- | --- | --- | --- | --- | --- | --- | --- | --- | --- | --- |
| N1 | 2.878 | -3.157 | 0.601 | -0.034 | 0.095 | 0.091 | -0.454 | -1.920 | 1.262 | 0.026 |
| C2 | 3.131 | -2.199 | 0.044 | 0.042 | 0.055 | 0.088 | 0.819 | 3.686 | -2.874 | 0.008 |
| C3 | 3.379 | -0.852 | -0.754 | 0.076 | 0.118 | -0.045 | -5.059 | -5.015 | 0.246 | 0.494 |
| C4 | 1.984 | -0.269 | -1.088 | -0.001 | 0.083 | 0.100 | 2.391 | -1.098 | -6.128 | 0.353 |
| O5 | 1.570 | -1.118 | -2.309 | 0.097 | 0.077 | -0.125 | -3.593 | 1.439 | 2.472 | 0.273 |
| C6 | 2.293 | 1.016 | -1.973 | -0.004 | 0.027 | -0.227 | -5.527 | -20.848 | 7.858 | 1.162 |
| N7 | 2.527 | 2.011 | -2.139 | -0.039 | -0.021 | 0.025 | 4.869 | 20.288 | -4.507 | 0.364 |
| C8 | 0.916 | -0.240 | -0.005 | -0.069 | -0.042 | 0.044 | 3.510 | 1.322 | -2.533 | 0.205 |
| O9 | -0.129 | 0.254 | -0.670 | 0.066 | -0.025 | -0.016 | -4.117 | 1.053 | 0.135 | 0.150 |
| C10 | -1.227 | 0.495 | 0.157 | 0.061 | 0.029 | 0.002 | -4.841 | -0.026 | -1.623 | 0.150 |
| C11 | -1.407 | 0.073 | 1.498 | -0.103 | -0.097 | -0.014 | 6.888 | 0.263 | -1.553 | 0.357 |
| C12 | -2.460 | 0.362 | 2.288 | 0.014 | -0.033 | 0.050 | -0.632 | -0.219 | 1.780 | -0.044 |
| C13 | -3.517 | 0.905 | 1.600 | 0.088 | -0.001 | -0.023 | -3.531 | -0.519 | 3.915 | 0.200 |
| C14 | -3.545 | 1.215 | 0.281 | 0.025 | 0.016 | 0.020 | -2.801 | 2.009 | -2.771 | 0.047 |
| C15 | -2.488 | 0.992 | -0.521 | -0.070 | 0.011 | -0.046 | 5.049 | -0.823 | 0.631 | 0.196 |
| H16 | 4.012 | -1.035 | -1.554 | 0.066 | 0.079 | 0.019 | 0.778 | -0.197 | -1.658 | -0.002 |
| H17 | 3.779 | -0.311 | -0.068 | -0.024 | -0.021 | -0.048 | 2.987 | 3.859 | 4.040 | 0.173 |
| H18 | 0.564 | -0.798 | -2.313 | 0.006 | 0.135 | 0.024 | 2.877 | -1.357 | -0.579 | 0.090 |
| H19 | 0.791 | -1.204 | 0.352 | -0.033 | -0.027 | -0.056 | -0.161 | -1.774 | 1.160 | 0.006 |
| H20 | 1.299 | 0.519 | 0.603 | -0.059 | 0.014 | -0.096 | 0.474 | 0.661 | 2.217 | 0.116 |
| H21 | -0.350 | -0.169 | 1.893 | 0.086 | 0.063 | -0.118 | -2.103 | -0.222 | 0.221 | 0.110 |
| H22 | -2.406 | 0.148 | 3.435 | 0.081 | -0.015 | 0.142 | -0.475 | 0.413 | -2.503 | 0.200 |
| H23 | -4.471 | 0.922 | 2.215 | 0.035 | -0.154 | 0.020 | 1.085 | 0.652 | -1.010 | 0.041 |
| H24 | -4.447 | 1.772 | -0.276 | -0.002 | 0.172 | -0.046 | 1.748 | -1.590 | 1.799 | 0.180 |
| H25 | -2.419 | 1.281 | -1.560 | -0.048 | 0.074 | -0.030 | -0.181 | -0.040 | 0.005 | -0.003 |

Sum of the work: 4.852 eV. Energy above the relaxed shape: 5.010 eV

## CC(=O)OCC(=N)OC[SiH3]

| atom | x (Å) | y (Å) | z (Å) | dx (Å) | dy (Å) | dz (Å) | Fx (eV/Å) | Fy (eV/Å) | Fz (eV/Å) | work (eV) |
| --- | --- | --- | --- | --- | --- | --- | --- | --- | --- | --- |
| C1 | -3.262 | 2.490 | 0.143 | -0.082 | 0.024 | -0.035 | 6.267 | -3.831 | 3.024 | 0.356 |
| C2 | -2.380 | 1.627 | -0.796 | -0.031 | -0.064 | 0.001 | -0.487 | 2.721 | 1.496 | 0.079 |
| O3 | -2.595 | 1.554 | -1.958 | -0.006 | 0.026 | 0.005 | -0.084 | -0.917 | -1.513 | 0.015 |
| O4 | -1.268 | 1.186 | -0.178 | -0.011 | 0.017 | 0.014 | 0.136 | -0.708 | -0.143 | 0.008 |
| C5 | -0.406 | 0.406 | -1.029 | 0.009 | 0.004 | 0.015 | -3.072 | 2.285 | -4.026 | 0.039 |
| C6 | 0.686 | -0.066 | -0.289 | -0.019 | 0.083 | -0.080 | 3.091 | -1.959 | 6.551 | 0.373 |
| N7 | 0.937 | -0.013 | 1.044 | 0.028 | -0.005 | 0.011 | -1.514 | 0.733 | -3.725 | 0.044 |
| O8 | 1.464 | -0.842 | -0.991 | -0.055 | 0.036 | -0.015 | 1.720 | -1.029 | -0.834 | 0.060 |
| C9 | 2.639 | -1.438 | -0.269 | -0.010 | 0.016 | 0.015 | -1.717 | -2.076 | -3.570 | 0.035 |
| Si10 | 2.263 | -2.451 | 1.190 | 0.075 | 0.094 | -0.013 | -2.159 | -3.038 | 0.106 | 0.224 |
| H11 | -3.972 | 2.920 | -0.323 | 0.056 | 0.020 | 0.013 | -5.217 | 2.431 | -3.274 | 0.143 |
| H12 | -3.505 | 1.824 | 0.952 | 0.015 | 0.022 | -0.019 | -0.854 | -0.100 | 0.326 | 0.011 |
| H13 | -2.667 | 3.252 | 0.628 | -0.090 | 0.005 | -0.009 | 0.484 | 0.154 | -0.097 | 0.021 |
| H14 | -1.026 | -0.434 | -1.508 | -0.053 | -0.020 | -0.008 | 1.103 | 1.097 | 0.679 | 0.043 |
| H15 | -0.047 | 1.108 | -1.936 | -0.030 | 0.086 | -0.091 | -0.723 | -1.634 | 1.910 | 0.146 |
| H16 | 0.165 | 0.536 | 1.433 | -0.013 | -0.024 | -0.012 | 0.349 | -0.051 | 0.197 | 0.003 |
| H17 | 3.238 | -0.680 | -0.001 | -0.073 | -0.032 | -0.039 | 2.211 | 2.886 | 0.840 | 0.143 |
| H18 | 3.173 | -2.049 | -1.075 | 0.018 | -0.014 | -0.024 | -0.913 | 0.892 | 1.019 | 0.027 |
| H19 | 0.773 | -2.897 | 1.189 | 0.007 | 0.027 | 0.051 | 1.121 | 0.358 | -0.133 | -0.005 |
| H20 | 2.529 | -1.930 | 2.460 | -0.006 | 0.012 | -0.037 | 0.533 | 0.781 | 1.255 | 0.020 |
| H21 | 3.021 | -3.800 | 1.093 | 0.032 | -0.015 | 0.034 | -0.275 | 1.006 | -0.088 | 0.013 |

Sum of the work: 1.797 eV. Energy above the relaxed shape: 1.762 eV

## OC[C@H]1N[C@@H]1c1ccccc1

| atom | x (Å) | y (Å) | z (Å) | dx (Å) | dy (Å) | dz (Å) | Fx (eV/Å) | Fy (eV/Å) | Fz (eV/Å) | work (eV) |
| --- | --- | --- | --- | --- | --- | --- | --- | --- | --- | --- |
| O1 | 3.122 | -2.041 | -0.491 | -0.029 | 0.013 | 0.013 | 0.538 | -1.017 | -1.502 | 0.024 |
| C2 | 1.893 | -2.612 | -0.242 | 0.010 | 0.004 | 0.009 | -2.403 | 1.254 | -1.643 | 0.017 |
| C3 | 0.872 | -1.461 | 0.297 | -0.052 | 0.125 | 0.005 | 2.201 | -8.907 | -1.607 | 0.618 |
| N4 | 1.580 | -0.601 | 1.110 | 0.007 | -0.039 | -0.021 | 0.184 | 1.936 | 5.030 | 0.090 |
| C5 | 0.969 | -0.172 | -0.067 | 0.012 | 0.012 | 0.094 | 0.614 | 5.348 | -5.989 | 0.246 |
| C6 | -0.247 | 0.658 | -0.149 | 0.037 | 0.018 | 0.005 | -2.118 | 2.762 | 1.105 | 0.012 |
| C7 | -1.451 | 0.198 | -0.785 | -0.002 | 0.008 | -0.012 | 1.554 | 0.245 | 0.535 | 0.004 |
| C8 | -2.595 | 0.981 | -0.792 | 0.004 | 0.009 | -0.024 | 1.050 | 1.534 | 1.297 | 0.007 |
| C9 | -2.603 | 2.261 | -0.125 | -0.007 | 0.049 | 0.016 | 0.523 | 0.135 | -0.198 | 0.000 |
| C10 | -1.479 | 2.833 | 0.542 | -0.042 | 0.161 | 0.066 | 1.457 | -16.517 | -9.293 | 1.667 |
| C11 | -0.282 | 1.968 | 0.492 | 0.005 | 0.077 | 0.026 | -3.550 | -1.156 | -1.598 | 0.074 |
| H12 | 3.348 | -1.493 | 0.230 | 0.024 | -0.027 | -0.012 | 0.256 | 0.930 | 1.379 | 0.018 |
| H13 | 1.490 | -3.008 | -1.240 | -0.023 | 0.012 | -0.047 | 0.587 | 0.453 | 1.363 | 0.036 |
| H14 | 1.915 | -3.442 | 0.463 | -0.043 | -0.001 | -0.002 | 0.036 | 0.069 | 0.265 | 0.001 |
| H15 | 0.022 | -1.986 | 0.564 | 0.054 | -0.019 | -0.065 | -1.983 | -0.138 | 0.887 | 0.081 |
| H16 | 0.906 | -0.329 | 1.848 | -0.046 | -0.036 | -0.039 | 1.101 | -0.005 | 0.066 | 0.027 |
| H17 | 1.706 | 0.090 | -0.900 | 0.007 | 0.014 | 0.005 | -0.856 | -0.397 | 1.158 | 0.003 |
| H18 | -1.402 | -0.784 | -1.261 | 0.051 | -0.007 | -0.003 | -0.289 | 0.284 | 0.108 | 0.009 |
| H19 | -3.479 | 0.594 | -1.236 | 0.018 | -0.017 | 0.015 | -0.601 | 0.001 | -0.327 | 0.008 |
| H20 | -3.500 | 2.874 | -0.186 | -0.010 | 0.055 | -0.053 | -0.019 | -0.318 | 0.098 | 0.011 |
| H21 | -1.507 | 3.561 | 1.004 | -0.080 | -0.076 | 0.042 | -0.426 | 12.669 | 7.676 | 0.303 |
| H22 | 0.565 | 2.261 | 0.982 | -0.051 | 0.013 | 0.038 | 2.145 | 0.834 | 1.190 | 0.027 |

Sum of the work: 3.281 eV. Energy above the relaxed shape: 3.009 eV